## Calculated bond dissociation enthalpies (gas phase, 298.15 K, machine-learned potential, ±0.5 kcal/mol)

### c1cc(Sc2nccnn2)c2ccncc2c1

bond  radicals formed                    bond dissociation enthalpy (kcal/mol)
C-H   [c]1cncc2cccc(Sc3nccnn3)c12 + [H]  113.8
C-H   [c]1ccc(Sc2nccnn2)c2ccncc12 + [H]  113.6
C-H   [c]1ccc2cnccc2c1Sc1nccnn1 + [H]    113.5
C-H   [c]1cc(Sc2nccnn2)c2ccncc2c1 + [H]  113.2
C-H   [c]1cnc(Sc2cccc3cnccc23)nn1 + [H]  109.9
C-H   [c]1cc2c(Sc3nccnn3)cccc2cn1 + [H]  109.0
C-H   [c]1nccc2c(Sc3nccnn3)cccc12 + [H]  106.1
C-H   [c]1cnnc(Sc2cccc3cnccc23)n1 + [H]  105.4
C-S   [c]1cccc2cnccc12 + [S]c1nccnn1     90.2
C-S   [S]c1cccc2cnccc12 + [c]1nccnn1     78.5

### c1cc2[nH]ccc2cn1

bond  radicals formed           bond dissociation enthalpy (kcal/mol)
C-H   [c]1c[nH]c2ccncc12 + [H]  120.1
C-H   [c]1cc2cnccc2[nH]1 + [H]  119.3
C-H   [c]1cncc2cc[nH]c12 + [H]  113.8
C-H   [c]1cc2[nH]ccc2cn1 + [H]  108.0
C-H   [c]1nccc2[nH]ccc12 + [H]  106.4
N-H   C1=Cc2cnccc2[N]1 + [H]    93.5

### c1cc2[nH]cnc2nn1

bond  radicals formed           bond dissociation enthalpy (kcal/mol)
C-H   [c]1nc2nnccc2[nH]1 + [H]  115.8
C-H   [c]1cnnc2nc[nH]c12 + [H]  110.6
C-H   [c]1cc2[nH]cnc2nn1 + [H]  109.5
N-H   C1=Nc2nnccc2[N]1 + [H]    105.6

### c1cc2[nH]ncc2cn1

bond  radicals formed           bond dissociation enthalpy (kcal/mol)
C-H   [c]1n[nH]c2ccncc12 + [H]  117.4
C-H   [c]1cncc2cn[nH]c12 + [H]  114.3
C-H   [c]1cc2[nH]ncc2cn1 + [H]  108.4
C-H   [c]1nccc2[nH]ncc12 + [H]  106.5
N-H   C1=N[N]c2ccncc21 + [H]    101.2

### c1cc2[nH]nnc2nn1

bond  radicals formed           bond dissociation enthalpy (kcal/mol)
C-H   [c]1cnnc2nn[nH]c12 + [H]  111.5
C-H   [c]1cc2[nH]nnc2nn1 + [H]  110.4
N-H   c1cc2c(nn1)N=N[N]2 + [H]  109.0

### c1cc2c(OCC3CCCCC3)cncc2cn1

bond  radicals formed                      bond dissociation enthalpy (kcal/mol)
C-H   [c]1cncc2cncc(OCC3CCCCC3)c12 + [H]   114.7
C-H   [c]1cc2c(OCC3CCCCC3)cncc2cn1 + [H]   108.7
C-H   [c]1ncc2cnccc2c1OCC1CCCCC1 + [H]     107.3
C-H   [c]1ncc(OCC2CCCCC2)c2ccncc12 + [H]   106.9
C-H   [c]1nccc2c(OCC3CCCCC3)cncc12 + [H]   106.3
C-O   [c]1cncc2cnccc12 + [O]CC1CCCCC1      103.4
C-H   [CH]1CCCCC1COc1cncc2cnccc12 + [H]    99.4
C-H   [CH]1CCC(COc2cncc3cnccc23)CC1 + [H]  99.1
C-H   [CH]1CCCC(COc2cncc3cnccc23)C1 + [H]  99.0
C-H   c1cc2c(OC[C]3CCCCC3)cncc2cn1 + [H]   97.4
C-H   [CH](Oc1cncc2cnccc12)C1CCCCC1 + [H]  97.4
C-C   [CH2]Oc1cncc2cnccc12 + [CH]1CCCCC1   89.3
C-O   [O]c1cncc2cnccc12 + [CH2]C1CCCCC1    64.8